## Computed electron affinities of radicals (isolated molecules, 298.15 K, machine-learned potential, ±0.03 eV)

radical	anion	electron affinity (eV)
[NH]CCc1cccnn1	[NH-]CCc1cccnn1	1.303
[NH]CCc1ccc2c(CCc3nnn[nH]3)cc3ccccc3c2c1	[NH-]CCc1ccc2c(CCc3nnn[nH]3)cc3ccccc3c2c1	1.465
NCCc1ccc2c(CCC3=NN=N[N]3)cc3ccccc3c2c1	NCCc1ccc2c(CCc3nnn[n-]3)cc3ccccc3c2c1	4.096